**Heats of reaction, calculated (gas phase, 298.15 K, ±0.8 kcal/mol)**

| reaction | type | ΔH (kcal/mol) |
| --- | --- | --- |
| COCCC(Br)C(O)c1ccncc1 = COCC=CC(O)c1ccncc1 + Br | reverse of the addition of hydrogen bromide to the C=C bond | 20.8 |